# Vibrations of CC(=O)Nc1cccc2cc(C(N)=O)[nH]c12, C11H11N3O2 (computed, isolated molecules, harmonic)

Frequencies (harmonic, cm-1): 36, 45, 49, 89, 93, 106, 176, 225, 250, 271, 303, 326, 330, 363, 428, 499, 523, 531, 546, 562, 582, 600, 616, 631, 639, 677, 688, 743, 757, 767, 796, 819, 885, 889, 967, 970, 990, 1014, 1060, 1077, 1093, 1100, 1144, 1187, 1230, 1272, 1282, 1305, 1353, 1370, 1409, 1420, 1457, 1471, 1479, 1499, 1533, 1564, 1581, 1628, 1631, 1671, 1748, 1757, 3060, 3146, 3149, 3170, 3190, 3207, 3244, 3566, 3604, 3636, 3736
Zero-point energy: 5.754 eV
Entropy at 298.15 K (vibrations below 60 cm^-1 counted as 60): 503.7 J/(mol K)
Rotational constants (GHz): 0.707, 0.435, 0.273